Geometry and vibrations (calculated, gas phase, Å, at the energy minimum):

CS(=O)(=O)[C@H]1CCC[C@H](c2ccccc2)C1, C13H18O2S

34
CS(=O)(=O)[C@H]1CCC[C@H](c2ccccc2)C1 C13H18O2S
H -3.5804 1.1087 -2.0646
C 0.8846 1.0652 -0.0003
O -3.2523 0.1440 1.2934
H -3.2860 2.1761 -0.6466
S -3.0663 -0.1187 -0.1070
H 0.9097 -1.3069 -1.4987
O -3.6038 -1.3168 -0.6861
H 4.5739 -1.3509 1.5212
H -0.9682 2.0232 -0.4478
H -0.2168 -0.3519 2.1409
C 1.5272 0.0496 0.9349
C 0.5516 -0.4232 -2.0329
H -0.9445 1.3262 1.1631
H -1.3278 0.5124 -2.4921
H 2.3100 0.7576 -1.6156
C 0.8304 -0.5639 1.9774
H -4.7996 1.2454 -0.7712
C 2.8865 -0.2508 0.7967
C -3.7363 1.2531 -0.9996
H 3.2969 -2.4548 3.3407
H -1.0010 -0.9729 0.1505
H 0.8982 1.6939 -2.0495
H -1.4558 -1.2304 -2.2503
C -1.3136 -0.0960 -0.4253
C -0.9656 -0.3271 -1.8906
H 0.8156 -0.5549 -3.0826
C 1.2320 0.8228 -1.4774
C 2.8085 -1.7573 2.6755
C 1.4625 -1.4604 2.8358
H 0.8947 -1.9238 3.6303
C -0.6400 1.1560 0.1320
H 3.4657 0.2241 0.0166
C 3.5216 -1.1411 1.6526
H 1.2882 2.0437 0.2766

Vibrational wavenumbers, cm⁻¹: 31, 38, 61, 90, 152, 186, 200, 208, 232, 263, 292, 316, 342, 403, 412, 417, 435, 467, 497, 502, 515, 541, 627, 661, 712, 719, 740, 791, 809, 854, 863, 884, 905, 918, 936, 940, 968, 975, 993, 1008, 1018, 1024, 1052, 1055, 1079, 1108, 1118, 1120, 1157, 1165, 1175, 1208, 1212, 1218, 1240, 1285, 1301, 1311, 1327, 1340, 1350, 1352, 1365, 1366, 1378, 1383, 1392, 1398, 1463, 1464, 1481, 1494, 1495, 1500, 1516, 1538, 1629, 1652, 3017, 3021, 3026, 3036, 3038, 3049, 3064, 3088, 3099, 3107, 3111, 3167, 3178, 3178, 3184, 3193, 3199, 3209
Zero-point energy: 7.910 eV
Entropy at 298.15 K (vibrations below 60 cm^-1 counted as 60): 503.2 J/(mol K)
Rotational constants (GHz): 0.902, 0.302, 0.259

NN(c1ccsc1)C(F)F, C5H6F2N2S

16
NN(c1ccsc1)C(F)F C5H6F2N2S
F -2.5225 -0.4407 -0.3652
C 2.5662 -0.9638 0.5336
H 3.6383 -1.0564 0.5076
N -0.4316 1.0984 -1.5593
H -0.7828 -1.7454 1.2331
N -0.5501 0.7569 -0.1881
C 1.8016 0.0216 -0.0121
F -2.5848 1.6850 0.0348
C 0.4134 -0.1817 0.2378
S 1.6227 -2.1313 1.3558
C 0.1666 -1.3227 0.9537
C -1.8601 0.5731 0.2828
H -0.8025 2.0316 -1.6711
H -1.8628 0.3550 1.3467
H 2.1828 0.8583 -0.5731
H -0.9943 0.4622 -2.1173

Vibrational wavenumbers, cm⁻¹: 53, 78, 143, 152, 280, 314, 330, 361, 416, 468, 567, 594, 639, 657, 682, 782, 787, 855, 882, 900, 909, 963, 1032, 1078, 1099, 1150, 1218, 1277, 1290, 1345, 1382, 1426, 1445, 1473, 1592, 1685, 3147, 3241, 3257, 3260, 3453, 3584
Zero-point energy: 3.115 eV
Entropy at 298.15 K (vibrations below 60 cm^-1 counted as 60): 400.3 J/(mol K)
Rotational constants (GHz): 2.656, 0.676, 0.584